Computed electron affinities of radicals (gas phase, 298.15 K, from a machine-learned potential, ±0.019 eV)

radical: anion; electron affinity (eV)
CC1CC([NH])CCC1N: CC1CC([NH-])CCC1N; 0.947
CC1CC(N)CCC1[NH]: CC1CC(N)CCC1[NH-]; 0.982
C#CC[NH]: C#CC[NH-]; 0.987
COC(=O)[C](C)C: COC(=O)[C-](C)C; 1.296
CC(C)(S)[CH]C#N: CC(C)(S)[CH-]C#N; 1.854
CC(=O)CC(C)[CH]C=O: CC(=O)CC(C)[CH-]C=O; 1.986
CC(=O)[CH]C(C)CC=O: CC(=O)[CH-]C(C)CC=O; 2.032
[CH2]C(=O)CC(C)CC=O: [CH2-]C(=O)CC(C)CC=O; 2.153
CC(C)([S])CC#N: CC(C)([S-])CC#N; 2.670
[C]#CCN: [C-]#CCN; 2.990
[C]#CC(F)Cl: [C-]#CC(F)Cl; 3.780